# Enthalpies of homolysis, calculated (gas phase, 298.15 K, ±0.6 kcal/mol)

## N#Cc1ccc(C2CCC(=O)N2)cc1

bond	radicals formed	enthalpy of homolysis (kcal/mol)
C-H	N#Cc1ccc([C]2CCC(=O)N2)cc1 + [H]	79.2
C-H	N#Cc1ccc(C2C[CH]C(=O)N2)cc1 + [H]	95.7
C-C	N#Cc1cc[c]cc1 + O=C1CC[CH]N1	97.3
C-H	N#Cc1ccc(C2[CH]CC(=O)N2)cc1 + [H]	98.6
N-H	N#Cc1ccc(C2CCC(=O)[N]2)cc1 + [H]	109.0
C-H	N#Cc1c[c]c(C2CCC(=O)N2)cc1 + [H]	113.5
C-H	N#Cc1[c]cc(C2CCC(=O)N2)cc1 + [H]	114.5
C-C	[C]#N + O=C1CCC(c2cc[c]cc2)N1	133.6

## CC(=O)OC(N)C(=O)NCCl

bond	radicals formed	enthalpy of homolysis (kcal/mol)
C-O	CC([O])=O + N[CH]C(=O)NCCl	75.0
C-Cl	[CH2]NC(=O)C(N)OC(C)=O + [Cl]	76.2
C-N	CC(=O)O[CH]C(=O)NCCl + [NH2]	84.3
C-H	CC(=O)O[C](N)C(=O)NCCl + [H]	85.1
C-C	CC(=O)O[CH]N + O=[C]NCCl	85.5
C-C	[CH3] + NC(O[C]=O)C(=O)NCCl	93.1
C-H	CC(=O)OC(N)C(=O)N[CH]Cl + [H]	94.9
C-N	CC(=O)OC(N)C([NH])=O + [CH2]Cl	97.0
C-H	[CH2]C(=O)OC(N)C(=O)NCCl + [H]	97.6
C-O	C[C]=O + NC([O])C(=O)NCCl	98.3
C-N	CC(=O)OC(N)[C]=O + [NH]CCl	99.2
N-H	CC(=O)OC([NH])C(=O)NCCl + [H]	103.1
N-H	CC(=O)OC(N)C(=O)[N]CCl + [H]	111.9

## O=CCOC(=O)c1cccc(F)c1

bond	radicals formed	enthalpy of homolysis (kcal/mol)
C-O	[CH2]C=O + [O]C(=O)c1cccc(F)c1	80.3
C-C	[CH]=O + [CH2]OC(=O)c1cccc(F)c1	80.5
C-H	O=C[CH]OC(=O)c1cccc(F)c1 + [H]	88.3
C-H	O=[C]COC(=O)c1cccc(F)c1 + [H]	89.5
C-O	[O]CC=O + O=[C]c1cccc(F)c1	100.3
C-C	O=[C]OCC=O + Fc1c[c]ccc1	108.9
C-H	O=CCOC(=O)c1c[c]cc(F)c1 + [H]	113.4
C-H	O=CCOC(=O)c1cc[c]c(F)c1 + [H]	115.3
C-H	O=CCOC(=O)c1[c]ccc(F)c1 + [H]	115.4
C-H	O=CCOC(=O)c1[c]c(F)ccc1 + [H]	116.4
C-F	O=CCOC(=O)c1c[c]ccc1 + [F]	126.3